**Bond dissociation enthalpy by substituent (calculated, gas phase, 298.15 K, from a machine-learned potential, ±2 kJ/mol)**

substituent: molecule | product | bond dissociation enthalpy (kJ/mol)
mercapto: COC(=O)C=C=CCS | [CH]=C=CC(=O)OC + [CH2]S | 304
hydroxy: COC(=O)C=C=CCO | [CH]=C=CC(=O)OC + [CH2]O | 316
silyl: COC(=O)C=C=CC[SiH3] | [CH]=C=CC(=O)OC + [CH2][SiH3] | 322
H: CC=C=CC(=O)OC | [CH3] + [CH]=C=CC(=O)OC | 332
methoxymethyl: COCCC=C=CC(=O)OC | [CH2]COC + [CH]=C=CC(=O)OC | 333
methylsulfinyl: COC(=O)C=C=CCS(C)=O | [CH]=C=CC(=O)OC + [CH2]S(C)=O | 335
cyanomethyl: COC(=O)C=C=CCCC#N | [CH]=C=CC(=O)OC + [CH2]CC#N | 336